**Electron affinities of radicals (calculated, isolated molecules, 298.15 K, machine-learned potential, ±0.6 kcal/mol)**

| radical | anion | electron affinity (kcal/mol) |
| --- | --- | --- |
| [CH2]C(=O)C=Cc1ccc(OC)cc1 | [CH2-]C(=O)C=Cc1ccc(OC)cc1 | 47.9 |